## Cube of single atoms of C, C19, calculated

Start (Å):
C (0.02, -0.02, 0.02); C (1.46, -0.05, -0.01); C (2.92, 0.01, -0.08); C (3.12, 1.31, -0.03); C (3.18, 2.82, -0.03); C (2.02, 3.13, 0.04); C (0.48, 3.15, 0.11); C (-0.02, 2.06, 0.13); C (0.01, 0.09, 2.20); C (2.14, -0.00, 3.09); C (3.07, 0.48, 3.14); C (3.14, 2.00, 3.14); C (2.81, 3.17, 3.14); C (1.35, 3.17, 3.01); C (-0.06, 3.03, 3.19); C (0.07, 1.50, 3.02); C (3.09, 0.10, 1.63); C (3.06, 3.16, 1.53); C (0.03, 3.21, 1.54)

Relaxed: C19
Energy released: 2986 kJ/mol, ±2%

Relaxed positions (Å):
C (0.19, 0.76, -0.21); C (1.29, 0.22, -0.09); C (2.59, 0.24, 0.49); C (3.35, 1.38, 0.14); C (3.08, 2.68, 0.26); C (1.87, 3.52, 0.31); C (0.55, 3.26, 0.27); C (-0.24, 2.05, 0.12); C (0.74, 0.18, 3.27); C (1.61, -0.37, 2.57); C (3.70, 0.62, 2.60); C (3.46, 1.80, 2.90); C (2.65, 2.94, 2.68); C (1.34, 2.71, 3.11); C (-0.02, 2.62, 2.63); C (0.52, 1.56, 3.31); C (2.78, -0.21, 1.82); C (2.85, 3.55, 1.37); C (-0.40, 2.80, 1.25)


## Heart of single atoms of C, Cl and Mg, C7Cl6Mg6

Start (Å):
C (0.05, 1.89, 0.03); Mg (2.42, 4.61, 0.04); C (4.25, 4.51, -0.00); Cl (5.84, 3.25, 0.03); Mg (6.35, 1.53, -0.09); C (5.79, -0.36, -0.03); Cl (4.56, -1.84, 0.06); Mg (3.09, -3.15, -0.03); C (1.67, -4.49, 0.00); Cl (0.38, -5.89, 0.02); Mg (-1.63, -4.42, 0.05); C (-3.13, -3.08, -0.03); Cl (-4.46, -1.93, 0.03); Mg (-5.63, -0.37, -0.03); C (-6.31, 1.39, 0.03); Cl (-5.69, 3.16, -0.03); Mg (-4.29, 4.42, -0.01); C (-2.48, 4.64, -0.10); Cl (-0.84, 3.63, 0.01)

Relaxed: C7Cl6Mg6
Energy released: 524 kcal/mol, ±2%